Computed tautomers (isolated molecules, 298.15 K, from a machine-learned potential, ±0.02 eV)

tautomer A                          tautomer B              ΔH (A to B) (eV)  ΔG (A to B) (eV)  B at equilibrium (%)
NCOC(=O)c1cccc(O)c1                 NCOC(=O)C1=CC=CC(=O)C1  0.793             0.756             <1
COC1CCN(C(C)C)C(=O)C1               COC1C=C(O)N(C(C)C)CC1   0.999             0.999             <1
2-acetoxypyridine, CC(=O)Oc1ccccn1  C=C(O)Oc1ccccn1         0.888             0.936             <1
CN(C)CCCCC(N)=O                     CN(C)CCCCC(=N)O         0.583             0.564             <1
CN(C)CCCCC(N)=O                     CN(C)CCCC=C(N)O         0.840             0.859             <1
CC(=O)NC1CC(S)C(=O)O1               CC(O)=NC1CC(=S)C(O)O1   1.514             1.541             <1
CC(=O)NC1CC(S)C(=O)O1               C=C(O)NC1CC(S)=C(O)O1   1.941             1.947             <1
CC(=O)NC1CC(S)C(=O)O1               C=C(O)NC1C=C(S)C(O)O1   1.972             1.982             <1
CC(=O)NC1CC(S)C(=O)O1               CC(=O)NC1C=C(S)C(O)O1   0.966             0.933             <1
C=C(C)C=CC(C=O)CC#N                 C=C(C)C=CC(=CO)CC#N     0.145             0.159             <1
C=C(C)C=CC(C=O)CC#N                 CC(C)=CC=C(C=O)CC#N     -0.299            -0.312            >99